# Computed conformers (isolated molecules, atoms numbered as in the SMILES, hydrogens last, ±0.4 kJ/mol)

## CO[C@@H]1C[C@@H]2[C@@H]3CC[C@]3(C)[C@H]2C[C@@H]1CO

conformer: shape | energy above the lowest (kJ/mol)
1: C1-O2-C3-C4 -69°; C12-C13-C14-O15 154°; C13-C14-O15-H37 53°; O2 on C3 equatorial; C6 on C5 equatorial; C9 on C11 equatorial; C14 on C13 axial; hydrogen bond O15-H···O2 1.97 Å | 0.00
2: C1-O2-C3-C4 -78°; C12-C13-C14-O15 -58°; C13-C14-O15-H37 -41°; hydrogen bond O15-H···O2 1.95 Å | 5.96
3: C1-O2-C3-C4 -157°; C12-C13-C14-O15 -86°; C13-C14-O15-H37 -71°; O2 on C3 equatorial; C6 on C5 equatorial; C9 on C11 equatorial; C14 on C13 axial; hydrogen bond O15-H···O2 2.24 Å | 8.09
4: C1-O2-C3-C4 -71°; C12-C13-C14-O15 57°; C13-C14-O15-H37 69°; O2 on C3 equatorial; C6 on C5 equatorial; C9 on C11 equatorial; C14 on C13 axial | 9.44
5: C1-O2-C3-C4 -84°; C12-C13-C14-O15 173°; C13-C14-O15-H37 -68° | 12.32

## CO[C@@H]1C[C@@H]2C[C@@](C(N)=O)(S(=O)(=O)C3CCOCC3)CC[C@@H]21

1: C1-O2-C3-C4 -73°; C6-C7-C8-N9 -179°; C7-C8-N9-H32 -176°; C6-C7-S11-O12 59°; C7-S11-C14-C15 170°; hydrogen bond N9-H···O13 2.04 Å | 0.00
2: C1-O2-C3-C4 -180°; C6-C7-C8-N9 -175°; C7-C8-N9-H32 -174°; C6-C7-S11-O12 58°; C7-S11-C14-C15 -66°; hydrogen bond N9-H···O13 2.10 Å | 16.87
3: C1-O2-C3-C4 -71°; C6-C7-C8-N9 49°; C7-C8-N9-H32 172°; C6-C7-S11-O12 -68°; C7-S11-C14-C15 64°; hydrogen bond N9-H···O12 2.11 Å | 20.37
4: C1-O2-C3-C4 -72°; C6-C7-C8-N9 46°; C7-C8-N9-H32 172°; C6-C7-S11-O12 -64°; C7-S11-C14-C15 -163°; hydrogen bond N9-H···O12 2.16 Å | 21.47
5: C1-O2-C3-C4 -70°; C6-C7-C8-N9 48°; C7-C8-N9-H32 172°; C6-C7-S11-O12 63°; C7-S11-C14-C15 66°; hydrogen bond N9-H···O13 2.13 Å | 23.77

## CO[C@@H]1C[C@@H]2C[C@@](C(N)=O)(S(=O)(=O)C3CCOCC3)CC[C@H]21

1: C1-O2-C3-C4 -73°; C6-C7-C8-N9 50°; C7-C8-N9-H32 15°; C6-C7-S11-O12 -41°; C7-S11-C14-C15 -62°; C4 on C5 equatorial; C8 on C7 equatorial; S11 on C7 axial; C3 on C22 equatorial; S11 on C14 equatorial; hydrogen bond N9-H···O12 2.27 Å | 0.00
2: C1-O2-C3-C4 175°; C6-C7-C8-N9 49°; C7-C8-N9-H32 174°; C6-C7-S11-O12 -54°; C7-S11-C14-C15 -157°; C4 on C5 equatorial; C8 on C7 equatorial; S11 on C7 axial; C3 on C22 equatorial; S11 on C14 equatorial; hydrogen bond N9-H···O12 2.16 Å | 0.64
3: C1-O2-C3-C4 -73°; C6-C7-C8-N9 -173°; C7-C8-N9-H32 -174°; C6-C7-S11-O12 172°; C7-S11-C14-C15 -175°; hydrogen bond N9-H···O12 2.16 Å | 4.78
4: C1-O2-C3-C4 174°; C6-C7-C8-N9 48°; C7-C8-N9-H32 22°; C6-C7-S11-O12 68°; C7-S11-C14-C15 -97°; hydrogen bond N9-H···O13 2.13 Å | 7.42
5: C1-O2-C3-C4 172°; C6-C7-C8-N9 45°; C7-C8-N9-H32 18°; C6-C7-S11-O12 81°; C7-S11-C14-C15 -61°; hydrogen bond N9-H···O13 2.26 Å | 7.56

## CO[C@@H]1C[C@H]2C[C@@](C(N)=O)(S(=O)(=O)C3CCOCC3)CC[C@H]21

1: C1-O2-C3-C4 -77°; C6-C7-C8-N9 56°; C7-C8-N9-H32 176°; C6-C7-S11-O12 63°; C7-S11-C14-C15 -170°; hydrogen bond N9-H···O13 2.04 Å | 0.00
2: C1-O2-C3-C4 176°; C6-C7-C8-N9 180°; C7-C8-N9-H32 -177°; C6-C7-S11-O12 -170°; C7-S11-C14-C15 -68°; hydrogen bond N9-H···O12 2.03 Å | 8.66
3: C1-O2-C3-C4 176°; C6-C7-C8-N9 55°; C7-C8-N9-H32 174°; C6-C7-S11-O12 69°; C7-S11-C14-C15 70°; hydrogen bond N9-H···O13 2.09 Å | 13.62
4: C1-O2-C3-C4 176°; C6-C7-C8-N9 58°; C7-C8-N9-H32 176°; C6-C7-S11-O12 61°; C7-S11-C14-C15 -172°; hydrogen bond N9-H···O13 2.03 Å | 13.95
5: C1-O2-C3-C4 49°; C6-C7-C8-N9 53°; C7-C8-N9-H32 17°; C6-C7-S11-O12 79°; C7-S11-C14-C15 -76°; hydrogen bond N9-H···O13 2.11 Å | 15.22

## CO[C@@H]1C[C@H]2C[C@](C(N)=O)(S(=O)(=O)C3CCOCC3)CC[C@@H]21

1: C1-O2-C3-C4 -81°; C6-C7-C8-N9 -56°; C7-C8-N9-H32 -21°; C6-C7-S11-O12 66°; C7-S11-C14-C15 85°; hydrogen bond N9-H···O12 2.02 Å | 0.00
2: C1-O2-C3-C4 -178°; C6-C7-C8-N9 -173°; C7-C8-N9-H32 21°; C6-C7-S11-O12 68°; C7-S11-C14-C15 -78°; hydrogen bond N9-H···O13 2.11 Å | 5.59
3: C1-O2-C3-C4 -174°; C6-C7-C8-N9 -55°; C7-C8-N9-H32 -171°; C6-C7-S11-O12 168°; C7-S11-C14-C15 49°; hydrogen bond N9-H···O13 2.13 Å | 10.39
4: C1-O2-C3-C4 -174°; C6-C7-C8-N9 176°; C7-C8-N9-H32 174°; C6-C7-S11-O12 174°; C7-S11-C14-C15 74°; hydrogen bond N9-H···O12 2.07 Å | 10.93
5: C1-O2-C3-C4 -174°; C6-C7-C8-N9 173°; C7-C8-N9-H32 173°; C6-C7-S11-O12 -44°; C7-S11-C14-C15 173°; hydrogen bond N9-H···O13 2.14 Å | 12.74

## CO[C@@H]1C[C@@H]2C[C@@H](CN[C@H]3CCCO3)[C@@H]([C@H](O)S(C)(=O)=O)[C@@H]2O1

1: C1-O2-C3-C4 180°; C6-C7-C8-N9 49°; C7-C8-N9-C10 162°; C8-N9-C10-C11 68°; C7-C15-C16-O17 26°; hydrogen bond O17-H···N9 1.71 Å | 0.00
2: C1-O2-C3-C4 179°; C6-C7-C8-N9 -174°; C7-C8-N9-C10 -179°; C8-N9-C10-C11 72°; C7-C15-C16-O17 50°; hydrogen bond O17-H···N9 1.73 Å | 2.46
3: C1-O2-C3-C4 -180°; C6-C7-C8-N9 60°; C7-C8-N9-C10 154°; C8-N9-C10-C11 168°; C7-C15-C16-O17 -60° | 4.01
4: C1-O2-C3-C4 -179°; C6-C7-C8-N9 55°; C7-C8-N9-C10 -180°; C8-N9-C10-C11 -71°; C7-C15-C16-O17 -68°; hydrogen bond O17-H···N9 1.74 Å | 6.51
5: C1-O2-C3-C4 -179°; C6-C7-C8-N9 173°; C7-C8-N9-C10 172°; C8-N9-C10-C11 -49°; C7-C15-C16-O17 -74°; hydrogen bond O17-H···N9 1.84 Å | 9.92